Reaction enthalpies from bond strengths (calculated, isolated molecules, 298.15 K, bond dissociation enthalpies in kcal/mol, ±0.6 kcal/mol)

CCc1coc(S(C)(=O)=O)n1 + BrBr (bromine) → Br (hydrogen bromide) + CS(=O)(=O)c1nc(CCBr)co1
Broken: H-C in CCc1coc(S(C)(=O)=O)n1 102.3, Br-Br in BrBr (bromine) 46.0
Formed: H-Br in Br (hydrogen bromide) 87.2, C-Br in CS(=O)(=O)c1nc(CCBr)co1 71.6
ΔH = 148.3 - 158.8 = -10.5 kcal/mol